Calculated positions (Å) and forces (meV/Å, ±9), one bond to hydrogen stretched or pressed. Atoms in the order of the SMILES, hydrogens last

molecule	bond	relaxed length (Å)	length (Å)	force on H, away from its neighbour (meV/Å)	energy above the relaxed shape (meV)
C[Si](C)(C)/N=C\C=C/c1ccc([N+](=O)[O-])cc1	C17–H33	1.080	0.994	3907	155

C[Si](C)(C)/N=C\C=C/c1ccc([N+](=O)[O-])cc1:

atom x y z Fx Fy Fz
C1 1.319 -2.206 2.918 -25 23 16
Si2 0.743 -3.012 1.327 12 -11 -19
C3 -0.846 -3.918 1.665 -12 2 -19
C4 2.071 -4.165 0.721 -7 -21 4
N5 0.393 -1.964 -0.017 -3 -65 16
C6 0.411 -0.713 -0.226 -3 73 5
C7 0.853 0.331 0.711 10 -3 23
C8 0.655 1.653 0.558 -23 -11 -36
C9 -0.129 2.321 -0.491 23 107 -38
C10 0.325 3.548 -0.991 -10 -39 5
C11 -0.374 4.220 -1.982 5 -34 25
C12 -1.550 3.657 -2.455 -34 -8 -23
N13 -2.301 4.361 -3.501 -11 -6 -8
O14 -3.329 3.841 -3.908 19 7 14
O15 -1.850 5.424 -3.902 0 3 -2
C16 -2.048 2.461 -1.964 42 64 -15
C17 -1.334 1.799 -0.975 1385 3176 -1450
H18 2.289 -1.719 2.808 11 5 -3
H19 1.426 -2.971 3.690 0 -3 -2
H20 0.605 -1.467 3.285 14 -19 -3
H21 -1.627 -3.230 1.991 1 -5 0
H22 -0.709 -4.663 2.450 -1 0 1
H23 -1.199 -4.427 0.767 6 9 15
H24 2.318 -4.906 1.484 -3 6 -6
H25 2.983 -3.619 0.479 8 8 -2
H26 1.747 -4.693 -0.176 1 9 8
H27 0.100 -0.348 -1.208 -5 -1 -12
H28 1.428 -0.001 1.565 -5 -1 -3
H29 1.127 2.318 1.272 3 4 10
H30 1.242 3.969 -0.607 21 20 5
H31 -0.030 5.158 -2.385 7 25 -11
H32 -2.978 2.072 -2.346 0 -1 3
H33 -1.698 0.958 -0.591 -1421 -3313 1506